**Conformers (computed, gas phase, atoms numbered as in the SMILES, hydrogens last, machine-learned potential, ±0.1 kcal/mol)**

CS[C@@H]1C[C@@H](C(=O)O)OC1=O:

conformer,shape,ΔE (kcal/mol)
1,C1-S2-C3-C4 175°; C4-C5-C6-O7 -62°; C5-C6-O8-H19 1°,0.00
2,C1-S2-C3-C4 175°; C4-C5-C6-O7 97°; C5-C6-O8-H19 177°,0.38
3,C1-S2-C3-C4 -172°; C4-C5-C6-O7 -94°; C5-C6-O8-H19 -178°,0.96
4,C1-S2-C3-C4 72°; C4-C5-C6-O7 82°; C5-C6-O8-H19 176°,1.08
5,C1-S2-C3-C4 -171°; C4-C5-C6-O7 -50°; C5-C6-O8-H19 -1°,1.50

CS[C@@H]1C[C@H](C(C)(C)C)OC1=O:

conformer,shape,ΔE (kcal/mol)
1,C1-S2-C3-C4 -172°; C4-C5-C6-C7 59°,0.00
2,C1-S2-C3-C4 71°; C4-C5-C6-C7 60°,0.42
3,C1-S2-C3-C4 -176°; C4-C5-C6-C7 -180°,0.77
4,C1-S2-C3-C4 -64°; C4-C5-C6-C7 178°,1.69